## Calculated tautomers (gas phase, 298.15 K, ±2 kJ/mol)

| tautomer A | tautomer B | ΔH (A to B) (kJ/mol) | ΔG (A to B) (kJ/mol) |
| --- | --- | --- | --- |
| NC(O)=C1CCCC(=CO)C1 | NC(=O)C1CCCC(C=O)C1 | -134.6 | -135.1 |
| N=C(O)C1CCCC(C=O)C1 | NC(=O)C1CCCC(C=O)C1 | -51.9 | -52.6 |
| NC(O)=C1CCCC(C=O)C1 | NC(=O)C1CCCC(C=O)C1 | -94.4 | -97.5 |
| N=C(O)C1CCCC(=CO)C1 | NC(=O)C1CCCC(C=O)C1 | -83.1 | -84.5 |
| NC(O)=C1CCCC(CO)C1 | NC(=O)C1CCCC(CO)C1 | -97.2 | -102.5 |
| N=C(O)C1CCCC(CO)C1 | NC(=O)C1CCCC(CO)C1 | -48.6 | -50.9 |
| N=C(O)C1CCCC(F)C1 | NC(=O)C1CCCC(F)C1 | -49.6 | -52.7 |
| NC(O)=C1CCCC(F)C1 | NC(=O)C1CCCC(F)C1 | -101.7 | -101.7 |
| NC(O)=C1CCCC(N)C1 | NC(=O)C1CCCC(N)C1 | -96.8 | -100.7 |
| N=C(O)C1CCCC(N)C1 | NC(=O)C1CCCC(N)C1 | -48.0 | -51.9 |
| NC(O)=C1CCCC(O)C1 | NC(=O)C1CCCC(O)C1 | -99.8 | -97.3 |
| N=C(O)C1CCCC(O)C1 | NC(=O)C1CCCC(O)C1 | -53.0 | -51.5 |
| NC(O)=C1CCCC(OO)C1 | NC(=O)C1CCCC(OO)C1 | -95.4 | -99.7 |
| N=C(O)C1CCCC(OO)C1 | NC(=O)C1CCCC(OO)C1 | -50.0 | -52.4 |